Binding of pairs of molecules, calculated (gas phase, best geometry found, against the relaxed molecules far apart, ±0.1 kcal/mol)

| pair | interaction energy (kcal/mol) | closest contact |
| --- | --- | --- |
| NCC(=S)Br with C=C (ethylene) | -3.3 | H···C 2.73 Å |
| N (ammonia) with C=C (ethylene) | -1.5 | H···H 2.57 Å |
| O (water) with N (ammonia) | -6.4 | H···N 1.98 Å |
| O[C@@H]1CCO1 with c1cnc[nH]1 | -11.8 | H···N 1.86 Å |
| C=CN(C)CS with CN(C)C (trimethylamine) | -4.9 | H···N 2.12 Å |
| CC(C)C=S with C=C (ethylene) | -2.3 | H···H 2.61 Å |